Computed positions (bohr) and forces (hartree/bohr, ±0.00018), distorted molecules. Atoms in the order of the SMILES, hydrogens last

C=C[C@@H](CF)C[C@H](C=C)OC(C)=O

Energy above the relaxed shape: 0.1362 hartree

C1: at (0.133, 5.041, -1.986); force (-0.0272, 0.0190, -0.0138)
C2: at (1.017, 3.146, -3.377); force (0.0288, -0.0417, 0.0191)
C3: at (2.463, 0.947, -1.993); force (-0.0326, -0.0126, -0.0772)
C4: at (5.189, 0.870, -2.998); force (-0.0454, 0.0949, 0.0114)
F5: at (6.161, 3.178, -1.918); force (0.0162, -0.0175, -0.0006)
C6: at (2.035, 0.859, 0.818); force (-0.0277, -0.1682, -0.1005)
C7: at (-0.517, -0.145, 1.556); force (-0.0567, 0.0359, -0.0886)
C8: at (-0.794, -0.021, 4.116); force (0.0272, -0.0724, 0.1843)
C9: at (-2.559, 0.780, 5.800); force (-0.0056, 0.0454, -0.0568)
O10: at (-1.079, -2.811, 0.736); force (0.0387, 0.0343, -0.0144)
C11: at (-3.503, -3.285, 0.099); force (0.0758, -0.0841, -0.0062)
C12: at (-3.810, -5.934, -0.899); force (0.0932, 0.0099, 0.0016)
O13: at (-5.157, -2.074, 0.731); force (-0.1038, 0.0862, 0.0241)
H14: at (-0.944, 6.484, -2.966); force (0.0018, 0.0036, 0.0012)
H15: at (0.025, 5.258, 0.092); force (0.0117, -0.0095, -0.0172)
H16: at (0.917, 2.756, -5.477); force (-0.0044, 0.0209, 0.0268)
H17: at (1.660, -0.795, -2.979); force (0.0020, 0.0122, 0.0196)
H18: at (6.151, -0.658, -2.326); force (0.0338, -0.0392, 0.0139)
H19: at (5.331, 1.337, -5.013); force (-0.0034, -0.0186, 0.0038)
H20: at (2.498, 2.392, 1.532); force (0.0378, 0.1413, 0.0783)
H21: at (3.232, -0.655, 1.317); force (0.0264, -0.0125, 0.0222)
H22: at (-1.995, 1.256, 0.689); force (0.0186, -0.0331, 0.0081)
H23: at (0.717, -1.531, 5.367); force (-0.0333, 0.0456, -0.0425)
H24: at (-2.437, 0.929, 7.829); force (0.0054, -0.0134, -0.0014)
H25: at (-3.986, 2.075, 4.908); force (0.0050, -0.0152, 0.0134)
H26: at (-2.340, -6.315, -2.377); force (-0.0221, 0.0042, 0.0040)
H27: at (-3.115, -7.141, 0.609); force (-0.0066, -0.0033, 0.0058)
H28: at (-5.632, -6.298, -1.340); force (-0.0535, -0.0120, -0.0185)

N[C@@H](Cl)CC(F)F

Energy above the relaxed shape: 0.0983 hartree

N1: at (-1.317, -2.337, 3.072); force (0.1145, 0.1441, 0.0075)
C2: at (0.715, -1.054, 1.151); force (-0.0374, -0.0292, 0.0818)
Cl3: at (2.532, -3.510, -0.581); force (-0.0111, 0.0240, 0.0122)
C4: at (-0.927, 0.497, -0.465); force (0.0544, -0.0006, -0.0930)
C5: at (0.820, 2.016, -2.415); force (-0.1780, 0.1656, 0.2007)
F6: at (-0.682, 3.681, -3.739); force (0.0018, -0.0172, -0.0058)
F7: at (2.229, 3.631, -0.951); force (0.0150, -0.0130, -0.0072)
H8: at (-2.316, -3.384, 2.201); force (-0.0838, -0.0942, -0.0768)
H9: at (-0.343, -3.176, 4.353); force (0.0225, -0.0280, 0.0345)
H10: at (1.951, 0.181, 2.457); force (-0.0121, -0.0278, -0.0277)
H11: at (-2.029, -0.640, -1.779); force (-0.0093, -0.0050, 0.0092)
H12: at (-1.977, 1.864, 0.449); force (-0.0214, 0.0221, 0.0248)
H13: at (1.702, 1.064, -3.453); force (0.1449, -0.1408, -0.1602)